Effects of one substituent, computed (isolated molecules, 298.15 K, machine-learned potential, ±0.02 eV):

Bond dissociation enthalpy:

substituent      molecule                     product                           bond dissociation enthalpy (eV)
hydroxymethyl    OCc1cccc(Br)n1               OCc1c[c]cc(Br)n1 + [H]            4.884
H                2-bromopyridine, Brc1ccccn1  Brc1c[c]ccn1 + [H]                4.873
trifluoromethyl  FC(F)(F)c1cccc(Br)n1         FC(F)(F)c1c[c]cc(Br)n1 + [H]      4.906
nitro            O=[N+]([O-])c1cccc(Br)n1     O=[N+]([O-])c1c[c]cc(Br)n1 + [H]  4.922
methylthio       CSc1cccc(Br)n1               CSc1c[c]cc(Br)n1 + [H]            4.874
amino            Nc1cccc(Br)n1                Nc1c[c]cc(Br)n1 + [H]             4.872
phenyl           Brc1cccc(-c2ccccc2)n1        Brc1c[c]cc(-c2ccccc2)n1 + [H]     4.869
ethynyl          C#Cc1cccc(Br)n1              C#Cc1c[c]cc(Br)n1 + [H]           4.888
mercapto         Sc1cccc(Br)n1                Sc1c[c]cc(Br)n1 + [H]             4.881
ethyl            CCc1cccc(Br)n1               CCc1c[c]cc(Br)n1 + [H]            4.865
formyl           O=Cc1cccc(Br)n1              O=Cc1c[c]cc(Br)n1 + [H]           4.886
carbamoyl        NC(=O)c1cccc(Br)n1           NC(=O)c1c[c]cc(Br)n1 + [H]        4.886
acetyl           CC(=O)c1cccc(Br)n1           CC(=O)c1c[c]cc(Br)n1 + [H]        4.877
carboxy          O=C(O)c1cccc(Br)n1           O=C(O)c1c[c]cc(Br)n1 + [H]        4.903
acetamido        CC(=O)Nc1cccc(Br)n1          CC(=O)Nc1c[c]cc(Br)n1 + [H]       4.885
bromo            Brc1cccc(Br)n1               Brc1c[c]cc(Br)n1 + [H]            4.887
dimethylamino    CN(C)c1cccc(Br)n1            CN(C)c1c[c]cc(Br)n1 + [H]         4.857
acetoxy          CC(=O)Oc1cccc(Br)n1          CC(=O)Oc1c[c]cc(Br)n1 + [H]       4.902
methoxycarbonyl  COC(=O)c1cccc(Br)n1          COC(=O)c1c[c]cc(Br)n1 + [H]       4.890
tert-butyl       CC(C)(C)c1cccc(Br)n1         CC(C)(C)c1c[c]cc(Br)n1 + [H]      4.858

Deprotonation enthalpy:

substituent      molecule                   product                        deprotonation enthalpy (eV)
methoxy          COCSC[N+](=O)[O-]          COCS[CH-][N+](=O)[O-]          14.947
acetamido        CC(=O)NCSC[N+](=O)[O-]     CC(=O)NCS[CH-][N+](=O)[O-]     14.505
dimethylamino    CN(C)CSC[N+](=O)[O-]       CN(C)CS[CH-][N+](=O)[O-]       14.992
acetoxy          CC(=O)OCSC[N+](=O)[O-]     CC(=O)OCS[CH-][N+](=O)[O-]     14.819
acetyl           CC(=O)CSC[N+](=O)[O-]      CC(=O)CS[CH-][N+](=O)[O-]      14.680
formyl           O=CCSC[N+](=O)[O-]         O=CCS[CH-][N+](=O)[O-]         14.679
methylsulfonyl   CS(=O)(=O)CSC[N+](=O)[O-]  CS(=O)(=O)CS[CH-][N+](=O)[O-]  14.448
amino            NCSC[N+](=O)[O-]           NCS[CH-][N+](=O)[O-]           14.862
vinyl            C=CCSC[N+](=O)[O-]         C=CCS[CH-][N+](=O)[O-]         14.973
aminomethyl      NCCSC[N+](=O)[O-]          NCCS[CH-][N+](=O)[O-]          14.842
carbamoyl        NC(=O)CSC[N+](=O)[O-]      NC(=O)CS[CH-][N+](=O)[O-]      14.390
fluoro           O=[N+]([O-])CSCF           O=[N+]([O-])[CH-]SCF           14.803
trifluoromethyl  O=[N+]([O-])CSCC(F)(F)F    O=[N+]([O-])[CH-]SCC(F)(F)F    14.669
methoxycarbonyl  COC(=O)CSC[N+](=O)[O-]     COC(=O)CS[CH-][N+](=O)[O-]     14.797
methylthio       CSCSC[N+](=O)[O-]          CSCS[CH-][N+](=O)[O-]          14.924
isopropyl        CC(C)CSC[N+](=O)[O-]       CC(C)CS[CH-][N+](=O)[O-]       14.967
mercapto         O=[N+]([O-])CSCS           O=[N+]([O-])[CH-]SCS           14.775
ethynyl          C#CCSC[N+](=O)[O-]         C#CCS[CH-][N+](=O)[O-]         14.860
tert-butyl       CC(C)(C)CSC[N+](=O)[O-]    CC(C)(C)CS[CH-][N+](=O)[O-]    14.975
ethyl            CCCSC[N+](=O)[O-]          CCCS[CH-][N+](=O)[O-]          14.987

substituent      molecule          product               deprotonation enthalpy (eV)
methylsulfinyl   CS(=O)CCCO        CS(=O)[CH-]CCO        15.941
carboxy          O=C(O)CCCO        O=C(O)[CH-]CCO        15.555
formyl           O=CCCCO           O=C[CH-]CCO           15.239
carbamoyl        NC(=O)CCCO        NC(=O)[CH-]CCO        15.796
methylsulfonyl   CS(=O)(=O)CCCO    CS(=O)(=O)[CH-]CCO    15.673
nitro            O=[N+]([O-])CCCO  O=[N+]([O-])[CH-]CCO  14.983
cyano            N#CCCCO           N#C[CH-]CCO           15.852
methoxycarbonyl  COC(=O)CCCO       COC(=O)[CH-]CCO       15.689
acetyl           CC(=O)CCCO        CC(=O)[CH-]CCO        15.385